Computed enthalpies of homolysis of NCC(N)C(=O)NC[N+](=O)[O-] (gas phase, 298.15 K, from a machine-learned potential, ±0.5 kcal/mol):

{"bond": "N-H", "radicals_formed": "NCC(N)C(=O)[N]C[N+](=O)[O-] + [H]", "enthalpy_of_homolysis_kcal_per_mol": 114.7}
{"bond": "N-H", "radicals_formed": "[NH]C(CN)C(=O)NC[N+](=O)[O-] + [H]", "enthalpy_of_homolysis_kcal_per_mol": 103.2}
{"bond": "C-N", "radicals_formed": "[NH]C(=O)C(N)CN + [CH2][N+](=O)[O-]", "enthalpy_of_homolysis_kcal_per_mol": 101.8}
{"bond": "N-H", "radicals_formed": "[NH]CC(N)C(=O)NC[N+](=O)[O-] + [H]", "enthalpy_of_homolysis_kcal_per_mol": 101.6}
{"bond": "C-N", "radicals_formed": "NCC(N)[C]=O + [NH]C[N+](=O)[O-]", "enthalpy_of_homolysis_kcal_per_mol": 100.0}
{"bond": "C-H", "radicals_formed": "N[CH]C(N)C(=O)NC[N+](=O)[O-] + [H]", "enthalpy_of_homolysis_kcal_per_mol": 94.5}
{"bond": "C-H", "radicals_formed": "NCC(N)C(=O)N[CH][N+](=O)[O-] + [H]", "enthalpy_of_homolysis_kcal_per_mol": 91.9}
{"bond": "C-N", "radicals_formed": "[NH2] + [CH2]C(N)C(=O)NC[N+](=O)[O-]", "enthalpy_of_homolysis_kcal_per_mol": 89.7}
{"bond": "C-C", "radicals_formed": "N[CH]CN + O=[C]NC[N+](=O)[O-]", "enthalpy_of_homolysis_kcal_per_mol": 87.6}
{"bond": "C-N", "radicals_formed": "NC[CH]C(=O)NC[N+](=O)[O-] + [NH2]", "enthalpy_of_homolysis_kcal_per_mol": 84.5}
{"bond": "C-H", "radicals_formed": "NC[C](N)C(=O)NC[N+](=O)[O-] + [H]", "enthalpy_of_homolysis_kcal_per_mol": 83.1}
{"bond": "C-C", "radicals_formed": "[CH2]N + N[CH]C(=O)NC[N+](=O)[O-]", "enthalpy_of_homolysis_kcal_per_mol": 69.0}
{"bond": "C-N", "radicals_formed": "[CH2]NC(=O)C(N)CN + O=[N+][O-]", "enthalpy_of_homolysis_kcal_per_mol": 55.7}